## Reaction enthalpies from bond strengths (computed, isolated molecules, 298.15 K, bond dissociation enthalpies in kJ/mol, ±2 kJ/mol)

CC(C)(C)COC(=O)CC=O + CCl -> CC(C)(C)C + O=CCC(=O)OCCl; broken C-C in CC(C)(C)COC(=O)CC=O 368.9, C-Cl in CCl 349.7; formed C-C in CC(C)(C)C 366.4, C-Cl in O=CCC(=O)OCCl 344.8; ΔH 718.6 - 711.2 = 7.4 kJ/mol

CC(C)(C)COC(=O)CCN + F -> CC(C)(C)CF + NCCC(=O)O; broken C-O in CC(C)(C)COC(=O)CCN 382.6, F-H in F 570.3; formed C-F in CC(C)(C)CF 477.7, O-H in NCCC(=O)O 461.5; ΔH 952.9 - 939.2 = 13.7 kJ/mol

CC(C)(C)COC(=O)CF + S -> CC(C)(C)COC(=O)CS + F; broken C-F in CC(C)(C)COC(=O)CF 437.2, S-H in S 380.5; formed C-S in CC(C)(C)COC(=O)CS 290.5, F-H in F 570.3; ΔH 817.7 - 860.8 = -43.1 kJ/mol

CC(C)CC(=O)OCBr + F -> CC(C)CC(=O)F + OCBr; broken C-O in CC(C)CC(=O)OCBr 404.9, F-H in F 570.3; formed C-F in CC(C)CC(=O)F 509.9, O-H in OCBr 439.5; ΔH 975.2 - 949.4 = 25.8 kJ/mol

CC(C)CC(=O)OCC(=O)O + ClCl -> CC(C)(Cl)CC(=O)OCC(=O)O + Cl; broken C-H in CC(C)CC(=O)OCC(=O)O 406.7, Cl-Cl in ClCl 242.0; formed C-Cl in CC(C)(Cl)CC(=O)OCC(=O)O 353.1, H-Cl in Cl 431.1; ΔH 648.7 - 784.2 = -135.5 kJ/mol

CC(C)CC(=O)OCC(C)(C)C + C -> COCC(C)(C)C + CC(C)CC=O; broken O-C in CC(C)CC(=O)OCC(C)(C)C 416.3, C-H in C 438.0; formed O-C in COCC(C)(C)C 347.3, C-H in CC(C)CC=O 372.3; ΔH 854.3 - 719.6 = 134.7 kJ/mol

CC(C)CC(=O)OCC(N)=O + [H][H] -> COC(=O)CC(C)C + NC=O; broken C-C in CC(C)CC(=O)OCC(N)=O 359.2, H-H in [H][H] 435.4; formed C-H in COC(=O)CC(C)C 415.4, C-H in NC=O 392.6; ΔH 794.6 - 808.0 = -13.4 kJ/mol

CC(C)CC(=O)OCC=O + Br -> CBr + CCCC(=O)OCC=O; broken C-C in CC(C)CC(=O)OCC=O 372.5, Br-H in Br 364.7; formed C-Br in CBr 293.5, C-H in CCCC(=O)OCC=O 415.5; ΔH 737.2 - 709.0 = 28.2 kJ/mol